**Calculated conformers (gas phase, atoms numbered as in the SMILES, hydrogens last, ±0.1 kcal/mol)**

O=C(Nc1ccnnc1)[C@H]1NCC[C@H]2CCCO[C@]21OC(F)(F)F:

{"conformer": "1", "shape": "O1-C2-N3-C4 0°; C2-N3-C4-C5 -171°; O1-C2-C10-N11 -171°; O18-C19-O20-C21 -179°; C19-O20-C21-F22 -42°; C2 on C10 equatorial; C15 on C14 equatorial; O18 on C19 axial; O20 on C19 equatorial; C13 on C14 axial; O20 on C19 axial; C10 on C19 equatorial; hydrogen bond N3-H···N11 2.05 Å", "delta_e_kcal_per_mol": 0.00}
{"conformer": "2", "shape": "O1-C2-N3-C4 3°; C2-N3-C4-C5 172°; O1-C2-C10-N11 91°; O18-C19-O20-C21 63°; C19-O20-C21-F22 -171°; C2 on C10 equatorial; C15 on C14 equatorial; O18 on C19 axial; O20 on C19 equatorial; C13 on C14 axial; O20 on C19 axial; C10 on C19 equatorial; hydrogen bond N3-H···O18 1.92 Å", "delta_e_kcal_per_mol": 1.04}
{"conformer": "3", "shape": "O1-C2-N3-C4 -6°; C2-N3-C4-C5 -180°; O1-C2-C10-N11 -23°; O18-C19-O20-C21 172°; C19-O20-C21-F22 154°; C2 on C10 equatorial; C15 on C14 equatorial; O18 on C19 axial; O20 on C19 equatorial; C13 on C14 axial; O20 on C19 axial; C10 on C19 equatorial", "delta_e_kcal_per_mol": 1.15}
{"conformer": "4", "shape": "O1-C2-N3-C4 -7°; C2-N3-C4-C5 9°; O1-C2-C10-N11 -1°; O18-C19-O20-C21 41°; C19-O20-C21-F22 44°; hydrogen bond N3-H···O18 1.99 Å", "delta_e_kcal_per_mol": 2.24}
{"conformer": "5", "shape": "O1-C2-N3-C4 -9°; C2-N3-C4-C5 -167°; O1-C2-C10-N11 3°; O18-C19-O20-C21 -38°; C19-O20-C21-F22 83°; hydrogen bond N3-H···O20 2.22 Å", "delta_e_kcal_per_mol": 3.30}

O=C(Nc1ccnnc1)[C@H]1NCC[C@H]2CCCO[C@@]21OC(F)(F)F:

{"conformer": "1", "shape": "O1-C2-N3-C4 -8°; C2-N3-C4-C5 14°; O1-C2-C10-N11 -9°; O18-C19-O20-C21 -68°; C19-O20-C21-F22 -87°; C2 on C10 equatorial; C15 on C14 equatorial; O18 on C19 equatorial; O20 on C19 axial; C13 on C14 equatorial; O20 on C19 axial; C10 on C19 equatorial; hydrogen bond N3-H···O18 2.01 Å", "delta_e_kcal_per_mol": 0.00}
{"conformer": "2", "shape": "O1-C2-N3-C4 0°; C2-N3-C4-C5 4°; O1-C2-C10-N11 -161°; O18-C19-O20-C21 -62°; C19-O20-C21-F22 -69°; C2 on C10 equatorial; C15 on C14 equatorial; O18 on C19 equatorial; O20 on C19 axial; C13 on C14 equatorial; O20 on C19 axial; C10 on C19 equatorial; hydrogen bond N3-H···N11 2.07 Å", "delta_e_kcal_per_mol": 0.46}
{"conformer": "3", "shape": "O1-C2-N3-C4 -9°; C2-N3-C4-C5 -162°; O1-C2-C10-N11 -10°; O18-C19-O20-C21 -68°; C19-O20-C21-F22 -88°; C2 on C10 equatorial; C15 on C14 equatorial; O18 on C19 equatorial; O20 on C19 axial; C13 on C14 equatorial; O20 on C19 axial; C10 on C19 equatorial; hydrogen bond N3-H···O18 2.02 Å", "delta_e_kcal_per_mol": 1.63}
{"conformer": "4", "shape": "O1-C2-N3-C4 -4°; C2-N3-C4-C5 3°; O1-C2-C10-N11 22°; O18-C19-O20-C21 -60°; C19-O20-C21-F22 -65°; hydrogen bond N3-H···O18 1.88 Å", "delta_e_kcal_per_mol": 1.66}

O=C(Nc1ccccn1)N[C@]12CCCC[C@H]1CCS2:

{"conformer": "1", "shape": "O1-C2-N3-C4 -179°; C2-N3-C4-C5 177°; O1-C2-N10-C11 2°; C2-N10-C11-C12 64°; N10 on C11 equatorial; S19 on C11 axial; C17 on C16 equatorial; hydrogen bond N10-H···N9 1.91 Å", "delta_e_kcal_per_mol": 0.00}
{"conformer": "2", "shape": "O1-C2-N3-C4 -173°; C2-N3-C4-C5 175°; O1-C2-N10-C11 7°; C2-N10-C11-C12 -68°; N10 on C11 axial; S19 on C11 equatorial; C17 on C16 axial; hydrogen bond N10-H···N9 1.91 Å", "delta_e_kcal_per_mol": 2.44}
{"conformer": "3", "shape": "O1-C2-N3-C4 1°; C2-N3-C4-C5 -5°; O1-C2-N10-C11 5°; C2-N10-C11-C12 62°; N10 on C11 equatorial; S19 on C11 axial; C17 on C16 equatorial", "delta_e_kcal_per_mol": 2.46}
{"conformer": "4", "shape": "O1-C2-N3-C4 174°; C2-N3-C4-C5 -175°; O1-C2-N10-C11 -10°; C2-N10-C11-C12 -179°; N10 on C11 axial; S19 on C11 equatorial; C17 on C16 axial; hydrogen bond N10-H···N9 1.89 Å", "delta_e_kcal_per_mol": 2.60}
{"conformer": "5", "shape": "O1-C2-N3-C4 7°; C2-N3-C4-C5 -1°; O1-C2-N10-C11 -149°; C2-N10-C11-C12 168°; N10 on C11 axial; S19 on C11 equatorial; C17 on C16 axial", "delta_e_kcal_per_mol": 3.82}

O=C(Nc1ccccn1)N[C@]12CCCC[C@@H]1CCS2:

{"conformer": "1", "shape": "O1-C2-N3-C4 3°; C2-N3-C4-C5 -6°; O1-C2-N10-C11 16°; C2-N10-C11-C12 -67°; N10 on C11 axial; S19 on C11 equatorial; C17 on C16 equatorial", "delta_e_kcal_per_mol": 0.00}
{"conformer": "2", "shape": "O1-C2-N3-C4 17°; C2-N3-C4-C5 -15°; O1-C2-N10-C11 -137°; C2-N10-C11-C12 -179°; N10 on C11 axial; S19 on C11 equatorial; C17 on C16 equatorial", "delta_e_kcal_per_mol": 0.54}
{"conformer": "3", "shape": "O1-C2-N3-C4 -173°; C2-N3-C4-C5 178°; O1-C2-N10-C11 11°; C2-N10-C11-C12 -67°; hydrogen bond N10-H···N9 1.89 Å", "delta_e_kcal_per_mol": 1.87}
{"conformer": "4", "shape": "O1-C2-N3-C4 176°; C2-N3-C4-C5 -32°; O1-C2-N10-C11 12°; C2-N10-C11-C12 -68°; N10 on C11 axial; S19 on C11 equatorial; C17 on C16 equatorial", "delta_e_kcal_per_mol": 2.22}
{"conformer": "5", "shape": "O1-C2-N3-C4 -179°; C2-N3-C4-C5 178°; O1-C2-N10-C11 -8°; C2-N10-C11-C12 -167°; hydrogen bond N10-H···N9 1.88 Å", "delta_e_kcal_per_mol": 3.90}

CC(=O)COC(=O)[C@H](N)C1CC1:

{"conformer": "1", "shape": "C1-C2-C4-O5 171°; C2-C4-O5-C6 -71°; C4-O5-C6-O7 -6°; O5-C6-C8-N9 -166°; C6-C8-N9-H19 -35°", "delta_e_kcal_per_mol": 0.00}
{"conformer": "2", "shape": "C1-C2-C4-O5 -171°; C2-C4-O5-C6 71°; C4-O5-C6-O7 7°; O5-C6-C8-N9 -148°; C6-C8-N9-H19 -160°", "delta_e_kcal_per_mol": 0.03}
{"conformer": "3", "shape": "C1-C2-C4-O5 169°; C2-C4-O5-C6 -72°; C4-O5-C6-O7 -6°; O5-C6-C8-N9 42°; C6-C8-N9-H19 -59°", "delta_e_kcal_per_mol": 1.00}
{"conformer": "4", "shape": "C1-C2-C4-O5 170°; C2-C4-O5-C6 -74°; C4-O5-C6-O7 -3°; O5-C6-C8-N9 -155°; C6-C8-N9-H19 -157°", "delta_e_kcal_per_mol": 1.15}
{"conformer": "5", "shape": "C1-C2-C4-O5 168°; C2-C4-O5-C6 -73°; C4-O5-C6-O7 0°; O5-C6-C8-N9 36°; C6-C8-N9-H19 -67°", "delta_e_kcal_per_mol": 2.02}

c1ccc(SCC2CC2)cc1:

{"conformer": "1", "shape": "C3-C4-S5-C6 108°; C4-S5-C6-C7 -68°; S5-C6-C7-C8 157°", "delta_e_kcal_per_mol": 0.00}
{"conformer": "2", "shape": "C3-C4-S5-C6 -69°; C4-S5-C6-C7 -64°; S5-C6-C7-C8 -82°", "delta_e_kcal_per_mol": 0.38}
{"conformer": "3", "shape": "C3-C4-S5-C6 -66°; C4-S5-C6-C7 -174°; S5-C6-C7-C8 -150°", "delta_e_kcal_per_mol": 1.04}
{"conformer": "4", "shape": "C3-C4-S5-C6 -118°; C4-S5-C6-C7 -175°; S5-C6-C7-C8 -151°", "delta_e_kcal_per_mol": 1.05}
{"conformer": "5", "shape": "C3-C4-S5-C6 -128°; C4-S5-C6-C7 85°; S5-C6-C7-C8 39°", "delta_e_kcal_per_mol": 1.47}